Computed bond dissociation enthalpy by substituent (gas phase, 298.15 K, ±0.02 eV):

substituent: molecule, product, bond dissociation enthalpy (eV)
hydroxy: OC1CCN(O)C1, OC1[CH]N(O)CC1 + [H], 4.062
cyano: N#CC1CCN(O)C1, N#CC1[CH]N(O)CC1 + [H], 4.122
carboxy: O=C(O)C1CCN(O)C1, O=C(O)C1[CH]N(O)CC1 + [H], 4.056
mercapto: ON1CCC(S)C1, ON1[CH]C(S)CC1 + [H], 4.016
nitro: O=[N+]([O-])C1CCN(O)C1, O=[N+]([O-])C1[CH]N(O)CC1 + [H], 4.032
carbamoyl: NC(=O)C1CCN(O)C1, NC(=O)C1[CH]N(O)CC1 + [H], 4.055
isopropyl: CC(C)C1CCN(O)C1, CC(C)C1[CH]N(O)CC1 + [H], 4.022
methylthio: CSC1CCN(O)C1, CSC1[CH]N(O)CC1 + [H], 4.002
H: ON1CCCC1, ON1[CH]CCC1 + [H], 4.043
methoxycarbonyl: COC(=O)C1CCN(O)C1, COC(=O)C1[CH]N(O)CC1 + [H], 4.049
bromo: ON1CCC(Br)C1, ON1[CH]C(Br)CC1 + [H], 3.937
aminomethyl: NCC1CCN(O)C1, NCC1[CH]N(O)CC1 + [H], 4.036
dimethylamino: CN(C)C1CCN(O)C1, CN(C)C1[CH]N(O)CC1 + [H], 4.059
chloro: ON1CCC(Cl)C1, ON1[CH]C(Cl)CC1 + [H], 3.924
hydroxymethyl: OCC1CCN(O)C1, OCC1[CH]N(O)CC1 + [H], 4.121
acetyl: CC(=O)C1CCN(O)C1, CC(=O)C1[CH]N(O)CC1 + [H], 4.074
formyl: O=CC1CCN(O)C1, O=CC1[CH]N(O)CC1 + [H], 4.045
vinyl: C=CC1CCN(O)C1, C=CC1[CH]N(O)CC1 + [H], 4.033
benzyl: ON1CCC(Cc2ccccc2)C1, ON1[CH]C(Cc2ccccc2)CC1 + [H], 4.015
methyl: CC1CCN(O)C1, CC1[CH]N(O)CC1 + [H], 4.016

carbamoyl: N#CC[SiH2]CC(N)=O, N#CC[SiH2][CH]C(N)=O + [H], 4.203
nitro: N#CC[SiH2]C[N+](=O)[O-], N#CC[SiH2][CH][N+](=O)[O-] + [H], 4.225
hydroxymethyl: N#CC[SiH2]CCO, N#CC[SiH2][CH]CO + [H], 4.243
4-fluorophenyl: N#CC[SiH2]Cc1ccc(F)cc1, N#CC[SiH2][CH]c1ccc(F)cc1 + [H], 3.902
4-methoxyphenyl: COc1ccc(C[SiH2]CC#N)cc1, COc1ccc([CH][SiH2]CC#N)cc1 + [H], 3.853
H: C[SiH2]CC#N, [CH2][SiH2]CC#N + [H], 4.409
2-thienyl: N#CC[SiH2]Cc1cccs1, N#CC[SiH2][CH]c1cccs1 + [H], 3.699

acetamido: CC(=O)NCNCBr, [CH2]NC(C)=O + [NH]CBr, 3.703
methyl: CCNCBr, [CH2]C + [NH]CBr, 3.810
acetyl: CC(=O)CNCBr, [CH2]C(C)=O + [NH]CBr, 3.592
phenyl: BrCNCc1ccccc1, [NH]CBr + [CH2]c1ccccc1, 3.306
trifluoromethyl: FC(F)(F)CNCBr, [CH2]C(F)(F)F + [NH]CBr, 3.835
ethynyl: C#CCNCBr, C#C[CH2] + [NH]CBr, 3.240
carboxy: O=C(O)CNCBr, [CH2]C(=O)O + [NH]CBr, 3.618
bromo: BrCNCBr, [CH2]Br + [NH]CBr, 3.765
cyano: N#CCNCBr, [CH2]C#N + [NH]CBr, 3.359
cyclopropyl: BrCNCC1CC1, [NH]CBr + [CH2]C1CC1, 3.732
mercapto: SCNCBr, [CH2]S + [NH]CBr, 3.536
methoxycarbonyl: COC(=O)CNCBr, [CH2]C(=O)OC + [NH]CBr, 3.633
isopropyl: CC(C)CNCBr, [CH2]C(C)C + [NH]CBr, 3.834
aminomethyl: NCCNCBr, [CH2]CN + [NH]CBr, 3.914
chloro: ClCNCBr, [CH2]Cl + [NH]CBr, 3.724
amino: NCNCBr, [CH2]N + [NH]CBr, 3.624
ethyl: CCCNCBr, [CH2]CC + [NH]CBr, 3.815
methylthio: CSCNCBr, [CH2]SC + [NH]CBr, 3.506
hydroxy: OCNCBr, [CH2]O + [NH]CBr, 3.904
nitro: O=[N+]([O-])CNCBr, [CH2][N+](=O)[O-] + [NH]CBr, 3.775